## Bonds broken and formed (computed, isolated molecules, 298.15 K, bond dissociation enthalpies in kJ/mol, machine-learned potential, ±2 kJ/mol)

CC(C)(C)n1cnnc1 + F → CC(C)(C)F + c1nnc[nH]1: ΔH 16.9 kJ/mol
  broken: C-N in CC(C)(C)n1cnnc1 367.8, F-H in F 570.3
  formed: C-F in CC(C)(C)F 488.6, N-H in c1nnc[nH]1 432.6

COC(C)(C)CN + Cl → CC(C)(Cl)CN + CO: ΔH -9.2 kJ/mol
  broken: C-O in COC(C)(C)CN 360.2, Cl-H in Cl 431.1
  formed: C-Cl in CC(C)(Cl)CN 362.4, O-H in CO 438.1

CC(C)(N)C#N + O → CC(C)(N)O + C#N: ΔH 41.3 kJ/mol
  broken: C-C in CC(C)(N)C#N 469.6, O-H in O 496.4
  formed: C-O in CC(C)(N)O 396.4, C-H in C#N 528.3

CCCNC(=O)C(N)OC + OO → COC(N)C(=O)NCCCO + O: ΔH -275.8 kJ/mol
  broken: C-H in CCCNC(=O)C(N)OC 424.3, O-O in OO 209.5
  formed: C-O in COC(N)C(=O)NCCCO 413.2, H-O in O 496.4